Molecules relaxed and distorted, calculated positions (Å). Atoms in the order of the SMILES, hydrogens last

C=C(C)/C(O)=C/C(=O)CN(C)C

0.613 eV higher:
27
positions
C 3.405 -2.430 0.588
C 2.570 -1.518 0.094
C 2.676 -1.005 -1.346
C 1.470 -1.014 0.932
O 1.472 -1.471 2.166
C 0.545 -0.108 0.518
C -0.492 0.366 1.358
O -0.631 0.010 2.552
C -1.510 1.425 0.773
N -1.800 1.235 -0.598
C -2.504 0.026 -0.794
C -2.460 2.381 -1.068
H 4.235 -2.820 -0.038
H 3.264 -2.835 1.625
H 1.800 -1.140 -1.908
H 2.845 0.088 -1.307
H 3.516 -1.435 -1.796
H 0.706 -1.047 2.627
H 0.592 0.260 -0.548
H -1.001 2.394 1.046
H -2.430 1.323 1.459
H -1.964 -0.843 -0.534
H -2.680 -0.079 -1.863
H -3.492 0.073 -0.297
H -2.693 2.288 -2.119
H -1.897 3.263 -0.911
H -3.496 2.550 -0.570

Relaxed:
27
positions
C 3.394 -2.440 0.581
C 2.561 -1.514 0.091
C 2.683 -0.982 -1.306
C 1.478 -0.993 0.941
O 1.447 -1.468 2.180
C 0.555 -0.089 0.494
C -0.495 0.375 1.363
O -0.602 0.005 2.541
C -1.489 1.390 0.832
N -1.764 1.247 -0.583
C -2.528 0.034 -0.828
C -2.488 2.404 -1.080
H 4.194 -2.836 -0.029
H 3.285 -2.810 1.588
H 1.784 -1.188 -1.888
H 2.833 0.097 -1.306
H 3.528 -1.446 -1.808
H 0.674 -1.027 2.620
H 0.584 0.279 -0.517
H -1.050 2.375 1.006
H -2.393 1.317 1.455
H -1.968 -0.834 -0.486
H -2.707 -0.073 -1.897
H -3.498 0.049 -0.310
H -2.660 2.290 -2.149
H -1.897 3.305 -0.919
H -3.463 2.533 -0.585

N#CC[C@@H]1COC(=O)[C@@H]1C(N)=O

Relaxed:
20
positions
N 1.371 -2.260 3.027
C 1.279 -1.629 2.063
C 1.103 -0.817 0.861
C -0.162 0.043 0.965
C -1.420 -0.814 1.074
O -1.774 -1.147 -0.285
C -1.263 -0.239 -1.131
O -1.456 -0.279 -2.316
C -0.458 0.783 -0.340
C 0.744 1.427 -1.025
N 0.693 1.481 -2.366
O 1.647 1.888 -0.349
H 1.044 -1.488 0.000
H 1.972 -0.176 0.729
H -0.068 0.722 1.808
H -2.248 -0.263 1.518
H -1.274 -1.747 1.611
H -1.151 1.604 -0.128
H 1.463 1.907 -2.850
H -0.042 1.003 -2.863

1.335 eV higher:
20
positions
N 1.371 -2.260 3.027
C 1.279 -1.629 2.063
C 1.103 -0.817 0.861
C -0.162 0.043 0.965
C -1.420 -0.814 1.074
O -1.774 -1.147 -0.285
C -1.263 -0.239 -1.131
O -1.456 -0.279 -2.316
C -0.458 0.783 -0.340
C 0.744 1.427 -1.025
N 0.693 1.481 -2.366
O 1.827 1.981 -0.215
H 1.044 -1.488 0.000
H 1.972 -0.176 0.729
H -0.068 0.722 1.808
H -2.248 -0.263 1.518
H -1.274 -1.747 1.611
H -1.151 1.604 -0.128
H 1.463 1.907 -2.850
H -0.042 1.003 -2.863

NC(=O)/C=C\C=N/c1ccccc1

Relaxed:
23
positions
N -2.428 -1.447 3.882
C -1.769 -1.645 2.706
O -1.705 -2.742 2.181
C -1.170 -0.406 2.143
C -0.351 -0.346 1.080
C 0.164 -1.489 0.317
N 0.822 -1.401 -0.780
C 0.973 -0.154 -1.418
C -0.128 0.555 -1.901
C 0.059 1.754 -2.580
C 1.339 2.258 -2.776
C 2.438 1.543 -2.305
C 2.261 0.334 -1.645
H -2.400 -0.569 4.362
H -2.803 -2.250 4.351
H -1.423 0.523 2.641
H -0.001 0.630 0.770
H 0.015 -2.476 0.735
H -1.121 0.153 -1.752
H -0.799 2.294 -2.954
H 1.483 3.191 -3.300
H 3.438 1.923 -2.462
H 3.108 -0.238 -1.295

1.488 eV higher:
23
positions
N -2.456 -1.413 3.955
C -1.825 -1.628 2.779
O -1.692 -2.699 2.179
C -1.198 -0.462 2.143
C -0.286 -0.366 1.088
C 0.117 -1.447 0.342
N 0.841 -1.410 -0.778
C 0.940 -0.133 -1.339
C -0.157 0.523 -1.843
C -0.009 1.806 -2.558
C 1.316 2.269 -2.773
C 2.386 1.557 -2.307
C 2.320 0.315 -1.653
H -2.319 -0.585 4.342
H -2.814 -2.206 4.383
H -1.373 0.518 2.661
H 0.007 0.598 0.802
H -0.006 -2.471 0.727
H -1.154 0.196 -1.716
H -0.833 2.280 -2.914
H 1.468 3.157 -3.270
H 3.460 1.877 -2.431
H 3.153 -0.205 -1.239

CC(=O)/C=C(/O)Br

1.663 eV higher:
12
positions
C 0.035 -1.731 1.341
C 0.620 -0.532 0.709
O 1.708 -0.229 0.803
C -0.332 0.134 -0.286
C -0.183 1.383 -0.885
O -1.042 1.872 -1.761
Br 1.712 2.160 -1.220
H 0.852 -2.285 1.775
H -0.935 -1.233 1.816
H -0.302 -2.417 0.426
H -1.372 -0.136 -0.311
H -0.681 2.639 -2.110

Relaxed:
12
positions
C 0.019 -1.710 1.226
C 0.598 -0.485 0.561
O 1.760 -0.166 0.721
C -0.353 0.264 -0.277
C -0.089 1.357 -1.005
O -1.056 1.947 -1.729
Br 1.583 2.196 -1.134
H 0.779 -2.190 1.831
H -0.832 -1.430 1.849
H -0.348 -2.403 0.469
H -1.375 -0.089 -0.328
H -0.686 2.710 -2.184

CC(=O)OCC(=O)/C=C(/O)N(C)C

Relaxed:
26
positions
C -0.221 2.596 2.904
C 0.306 1.251 2.508
O -0.264 0.202 2.667
O 1.516 1.358 1.925
C 2.066 0.115 1.472
C 1.361 -0.478 0.258
O 1.541 -1.674 0.047
C 0.619 0.424 -0.571
C -0.180 0.032 -1.626
O -0.412 0.881 -2.659
N -0.836 -1.120 -1.746
C -1.143 -1.948 -0.596
C -1.348 -1.588 -3.021
H -1.082 2.471 3.552
H -0.519 3.135 2.006
H 0.552 3.178 3.400
H 2.034 -0.627 2.264
H 3.099 0.338 1.217
H 0.767 1.487 -0.434
H 0.263 1.564 -2.623
H -1.121 -1.341 0.306
H -0.421 -2.754 -0.483
H -2.144 -2.353 -0.738
H -1.091 -2.640 -3.134
H -0.908 -1.023 -3.834
H -2.433 -1.486 -3.061

1.011 eV higher:
26
positions
C -0.221 2.596 2.904
C 0.306 1.251 2.508
O -0.264 0.202 2.667
O 1.516 1.358 1.925
C 2.066 0.115 1.472
C 1.361 -0.478 0.258
O 1.541 -1.674 0.047
C 0.619 0.424 -0.571
C -0.180 0.032 -1.626
O -0.412 0.881 -2.659
N -0.836 -1.120 -1.746
C -1.143 -1.948 -0.596
C -1.348 -1.588 -3.021
H -1.082 2.471 3.552
H -0.519 3.135 2.006
H 0.552 3.178 3.400
H 2.024 -0.850 2.503
H 3.099 0.338 1.217
H 0.767 1.487 -0.434
H 0.263 1.564 -2.623
H -1.121 -1.341 0.306
H -0.421 -2.754 -0.483
H -2.144 -2.353 -0.738
H -1.091 -2.640 -3.134
H -0.908 -1.023 -3.834
H -2.433 -1.486 -3.061

C=CC[C@@H]1C[C@H]1C=O

Relaxed:
18
positions
C -0.132 2.039 1.208
C 0.941 1.865 0.438
C 1.365 0.571 -0.192
C 0.465 -0.595 0.100
C 0.368 -1.725 -0.856
C -0.797 -0.758 -0.728
C -2.004 -1.240 -0.033
O -1.980 -2.029 0.886
H -0.361 3.009 1.628
H -0.804 1.226 1.445
H 1.583 2.715 0.238
H 1.436 0.709 -1.275
H 2.380 0.334 0.140
H 0.331 -0.858 1.142
H 0.193 -2.710 -0.452
H 0.938 -1.672 -1.771
H -0.954 -0.047 -1.528
H -2.965 -0.833 -0.391

0.717 eV higher:
18
positions
C -0.119 2.005 1.193
C 0.902 1.838 0.438
C 1.365 0.560 -0.174
C 0.368 -0.634 0.097
C 0.346 -1.766 -0.863
C -0.787 -0.753 -0.698
C -1.987 -1.242 -0.051
O -1.942 -2.027 0.818
H -0.354 3.005 1.641
H -0.762 1.234 1.434
H 1.639 2.657 0.237
H 1.423 0.767 -1.295
H 2.382 0.319 0.174
H 0.286 -0.850 1.130
H 0.172 -2.736 -0.444
H 0.972 -1.647 -1.795
H -0.972 -0.078 -1.560
H -2.998 -0.822 -0.316